**Computed enthalpies of isomers (gas phase, 298.15 K, ±0.3 kcal/mol)**

C7H13P

isomer	relative enthalpy (kcal/mol)
C=CC[P@@H]C1CCC1	2.8
C=CC[P@@H]CC1CC1	4.2
C=C(C)C[P@@H]C1CC1	0.0

C5H5NO2

isomer	relative enthalpy (kcal/mol)
c1cc([C@@H]2CO2)on1	62.2
CC(=O)c1cnco1	8.7
C#CC(=O)CC(N)=O	30.1
C#C[C@@H]1C[C@@H]1[N+](=O)[O-]	120.4
NC(=O)[C@@H]1C=C1C=O	48.7
C#CC/C=C/[N+](=O)[O-]	112.9
Cc1coc(C=O)n1	12.9
N#C[C@@H]1COC(=O)C1	0.0

C5H8O2

isomer	relative enthalpy (kcal/mol)
C=C[C@@H](O)CC=O	23.0
C=CCCC(=O)O	0.0

C4H5FO2

isomer	relative enthalpy (kcal/mol)
O=C(O)[C@@H]1C[C@H]1F	20.3
CC(=O)/C=C(\O)F	9.0
O=C1CC[C@@H](F)O1	0.0
C=COC(=O)CF	28.4
C=CC(=O)OCF	21.0
O=C(O)/C=C/CF	13.6
O=C(CF)[C@@H]1CO1	51.5
CC(=O)[C@@H]1O[C@@H]1F	40.1
O=CCCC(=O)F	7.1
CCC(=O)C(=O)F	10.7
COC(=O)/C=C/F	23.5
O=CC(=O)CCF	28.7